Calculated enthalpies of homolysis (gas phase, 298.15 K, from a machine-learned potential, ±0.02 eV)

CC(=O)c1ncnn1C

bond: radicals formed | enthalpy of homolysis (eV)
C-H: CC(=O)c1n[c]nn1C + [H] (hydrogen atom) | 5.154
C-C: C[C]=O (acetyl radical) + Cn1[c]ncn1 | 4.552
C-N: CC(=O)C1=NC=N[N]1 + [CH3] (methyl radical) | 4.327
C-H: [CH2]C(=O)c1ncnn1C + [H] (hydrogen atom) | 4.151
C-H: [CH2]n1ncnc1C(C)=O + [H] (hydrogen atom) | 4.114
C-C: [CH3] (methyl radical) + Cn1ncnc1[C]=O | 3.903

C=CC(Br)OCC=CS

C-H: [CH]=CC(Br)OCC=CS + [H] (hydrogen atom) | 4.875
C-H: C=[C]C(Br)OCC=CS + [H] (hydrogen atom) | 4.770
C-H: C=CC(Br)OC[C]=CS + [H] (hydrogen atom) | 4.715
C-H: C=CC(Br)OCC=[C]S + [H] (hydrogen atom) | 4.580
C-C: [CH]=C (vinyl radical) + SC=CCO[CH]Br | 4.372
C-C: [CH2]OC(Br)C=C + [CH]=CS | 4.362
C-S: [CH]=CCOC(Br)C=C + [SH] (sulfanyl radical) | 3.805
C-H: C=C[C](Br)OCC=CS + [H] (hydrogen atom) | 3.786
C-H: C=CC(Br)O[CH]C=CS + [H] (hydrogen atom) | 3.558
S-H: C=CC(Br)OCC=C[S] + [H] (hydrogen atom) | 3.555
C-O: C=C[CH]Br + [O]CC=CS | 3.296
C-O: C=CC([O])Br + [CH2]C=CS | 3.088
C-Br: C=C[CH]OCC=CS + [Br] (bromine atom) | 2.453

Sc1cccc2ccc(Cc3ccccc3)cc12

C-H: Sc1cc[c]c2ccc(Cc3ccccc3)cc12 + [H] (hydrogen atom) | 4.918
C-H: Sc1cccc2[c]cc(Cc3ccccc3)cc12 + [H] (hydrogen atom) | 4.898
C-H: Sc1cccc2ccc(Cc3[c]cccc3)cc12 + [H] (hydrogen atom) | 4.898
C-H: Sc1cccc2ccc(Cc3cc[c]cc3)cc12 + [H] (hydrogen atom) | 4.895
C-H: Sc1cccc2c[c]c(Cc3ccccc3)cc12 + [H] (hydrogen atom) | 4.891
C-H: Sc1c[c]cc2ccc(Cc3ccccc3)cc12 + [H] (hydrogen atom) | 4.889
C-H: Sc1[c]ccc2ccc(Cc3ccccc3)cc12 + [H] (hydrogen atom) | 4.884
C-H: Sc1cccc2ccc(Cc3c[c]ccc3)cc12 + [H] (hydrogen atom) | 4.878
C-H: Sc1cccc2ccc(Cc3ccccc3)[c]c12 + [H] (hydrogen atom) | 4.821
C-C: Sc1cccc2cc[c]cc12 + [CH2]c1ccccc1 (benzyl radical) | 3.972
C-C: [CH2]c1ccc2cccc(S)c2c1 + [c]1ccccc1 (phenyl radical) | 3.913
C-S: [SH] (sulfanyl radical) + [c]1cccc2ccc(Cc3ccccc3)cc12 | 3.819
C-H: Sc1cccc2ccc([CH]c3ccccc3)cc12 + [H] (hydrogen atom) | 3.587
S-H: [S]c1cccc2ccc(Cc3ccccc3)cc12 + [H] (hydrogen atom) | 3.403

CCNC(=O)OCN

N-H: CC[N]C(=O)OCN + [H] (hydrogen atom) | 4.645
N-H: CCNC(=O)OC[NH] + [H] (hydrogen atom) | 4.467
C-H: [CH2]CNC(=O)OCN + [H] (hydrogen atom) | 4.437
C-N: CC[NH] + NCO[C]=O | 4.346
C-O: CCN[C]=O + NC[O] | 4.270
C-H: CCNC(=O)O[CH]N + [H] (hydrogen atom) | 4.207
C-N: [CH2]C (ethyl radical) + [NH]C(=O)OCN | 4.096
C-H: C[CH]NC(=O)OCN + [H] (hydrogen atom) | 4.051
C-N: [CH2]OC(=O)NCC + [NH2] (amino radical) | 3.909
C-O: CCNC([O])=O + [CH2]N | 3.770
C-C: [CH3] (methyl radical) + [CH2]NC(=O)OCN | 3.558

CC(N)CCC=O

C-H: [CH2]C(N)CCC=O + [H] (hydrogen atom) | 4.397
N-H: CC([NH])CCC=O + [H] (hydrogen atom) | 4.383
C-H: CC(N)[CH]CC=O + [H] (hydrogen atom) | 4.310
C-H: C[C](N)CCC=O + [H] (hydrogen atom) | 3.928
C-H: CC(N)C[CH]C=O + [H] (hydrogen atom) | 3.916
C-H: CC(N)CC[C]=O + [H] (hydrogen atom) | 3.851
C-N: C[CH]CCC=O + [NH2] (amino radical) | 3.736
C-C: [CH2]C(C)N + [CH2]C=O | 3.621
C-C: [CH2]CC(C)N + [CH]=O (formyl radical) | 3.618
C-C: [CH3] (methyl radical) + N[CH]CCC=O | 3.613
C-C: C[CH]N + [CH2]CC=O | 3.583

NC(=O)CSCCO

N-H: [NH]C(=O)CSCCO + [H] (hydrogen atom) | 4.937
O-H: NC(=O)CSCC[O] + [H] (hydrogen atom) | 4.665
C-N: [NH2] (amino radical) + O=[C]CSCCO | 4.368
C-O: [CH2]CSCC(N)=O + [OH] (hydroxyl radical) | 4.118
C-H: NC(=O)CS[CH]CO + [H] (hydrogen atom) | 4.104
C-H: NC(=O)[CH]SCCO + [H] (hydrogen atom) | 3.974
C-H: NC(=O)CSC[CH]O + [H] (hydrogen atom) | 3.925
C-C: [CH2]SCC(N)=O + [CH2]O | 3.558
C-C: N[C]=O + [CH2]SCCO | 3.522
C-S: NC(=O)C[S] + [CH2]CO | 3.323
C-S: [CH2]C(N)=O + OCC[S] | 3.120